## Conformers, calculated (isolated molecules, atoms numbered as in the SMILES, hydrogens last, ±0.004 eV)

### C[Si](C)(C)c1c[nH]nc1C(=O)c1nnc(C#N)[nH]1

| conformer | shape | ΔE (eV) |
| --- | --- | --- |
| 1 | C1-Si2-C5-C6 117°; N8-C9-C10-O11 -180°; C9-C10-C12-N13 -179°; hydrogen bond N18-H···N8 2.02 Å | 0.000 |
| 2 | C1-Si2-C5-C6 123°; N8-C9-C10-O11 168°; C9-C10-C12-N13 -12° | 0.107 |

### C=C[C@@H]1CCC[C@@H](SC)C[C@H](B(O)O)S1

| conformer | shape | ΔE (eV) |
| --- | --- | --- |
| 1 | C1-C2-C3-C4 -126°; C6-C7-S8-C9 -72°; C10-C11-B12-O13 40°; C11-B12-O13-H33 -3°; C11-B12-O14-H34 5° | 0.000 |
| 2 | C1-C2-C3-C4 -127°; C6-C7-S8-C9 58°; C10-C11-B12-O13 41°; C11-B12-O13-H33 -3°; C11-B12-O14-H34 5° | 0.034 |
| 3 | C1-C2-C3-C4 -118°; C6-C7-S8-C9 -53°; C10-C11-B12-O13 142°; C11-B12-O13-H33 176°; C11-B12-O14-H34 0° | 0.041 |
| 4 | C1-C2-C3-C4 -126°; C6-C7-S8-C9 59°; C10-C11-B12-O13 145°; C11-B12-O13-H33 175°; C11-B12-O14-H34 -176° | 0.122 |

### C=C[C@@H]1CCC[C@H](SC)C[C@H](B(O)O)S1

| conformer | shape | ΔE (eV) |
| --- | --- | --- |
| 1 | C1-C2-C3-C4 13°; C6-C7-S8-C9 -70°; C10-C11-B12-O13 25°; C11-B12-O13-H33 178°; C11-B12-O14-H34 5° | 0.000 |
| 2 | C1-C2-C3-C4 -118°; C6-C7-S8-C9 174°; C10-C11-B12-O13 135°; C11-B12-O13-H33 177°; C11-B12-O14-H34 -2° | 0.099 |
| 3 | C1-C2-C3-C4 -118°; C6-C7-S8-C9 -56°; C10-C11-B12-O13 141°; C11-B12-O13-H33 176°; C11-B12-O14-H34 1° | 0.107 |
| 4 | C1-C2-C3-C4 -117°; C6-C7-S8-C9 72°; C10-C11-B12-O13 139°; C11-B12-O13-H33 175°; C11-B12-O14-H34 -176° | 0.197 |
| 5 | C1-C2-C3-C4 -118°; C6-C7-S8-C9 61°; C10-C11-B12-O13 -48°; C11-B12-O13-H33 -178°; C11-B12-O14-H34 177° | 0.223 |

### O=C(O)NN/C=C/[C@@H]1CCCCS1

| conformer | shape | ΔE (eV) |
| --- | --- | --- |
| 1 | O1-C2-O3-H14 -1°; O1-C2-N4-N5 -8°; C2-N4-N5-C6 92°; N4-N5-C6-C7 17°; C6-C7-C8-C9 -123°; C7 on C8 equatorial | 0.000 |
| 2 | O1-C2-O3-H14 0°; O1-C2-N4-N5 -7°; C2-N4-N5-C6 89°; N4-N5-C6-C7 16°; C6-C7-C8-C9 9°; C7 on C8 equatorial | 0.007 |
| 3 | O1-C2-O3-H14 -1°; O1-C2-N4-N5 -14°; C2-N4-N5-C6 -63°; N4-N5-C6-C7 -20°; C6-C7-C8-C9 -10°; C7 on C8 axial | 0.023 |
| 4 | O1-C2-O3-H14 -1°; O1-C2-N4-N5 -17°; C2-N4-N5-C6 -97°; N4-N5-C6-C7 17°; C6-C7-C8-C9 -126°; C7 on C8 equatorial | 0.039 |
| 5 | O1-C2-O3-H14 -1°; O1-C2-N4-N5 6°; C2-N4-N5-C6 -87°; N4-N5-C6-C7 -16°; C6-C7-C8-C9 -119°; C7 on C8 axial | 0.044 |